## Heats of reaction (calculated, isolated molecules, 298.15 K, machine-learned potential, ±0.5 kcal/mol)

reaction: type; reaction enthalpy (kcal/mol)
- O=C(CCl)CCO + Br → O=C(CBr)CCO + Cl: reverse of the exchange of bromine for chlorine; -2.4
- OCCC(O)CBr → O=C(CBr)CCO + [H][H]: reverse of the hydrogenation of the C=O bond; 17.6
- CN=C(CBr)CCO + O → O=C(CBr)CCO + CN: reverse of the imine formation with methylamine; 2.5
- NCC(=O)CCO + Br → O=C(CBr)CCO + N: reverse of the exchange of bromine for amino; -1.8